## Tautomers, computed (gas phase, 298.15 K, from a machine-learned potential, ±1.7 kJ/mol)

tautomer A            tautomer B            ΔH (A to B) (kJ/mol)  ΔG (A to B) (kJ/mol)
CC(C)CCC=[N+]([O-])O  CC(C)CCC[N+](=O)[O-]  -49                   -48
CCC=C(O)OC            CCCC(=O)OC            -108                  -107
CCCC=CO               CCCCC=O               -36                   -37
CCCCC=C(O)OC          CCCCCC(=O)OC          -107                  -108
C=C(O)NCCCCC          CCCCCNC(C)=O          -103                  -106
CCCCCN=C(C)O          CCCCCNC(C)=O          -54                   -55
CCCCC=[N+]([O-])O     CCCCC[N+](=O)[O-]     -50                   -50